Conformers, computed (isolated molecules, atoms numbered as in the SMILES, hydrogens last, from a machine-learned potential, ±0.004 eV):

C=C[C@@H](OC/C=C\CO)c1ccco1

conformer: shape | energy above the lowest (eV)
1: C1-C2-C3-O4 -12°; C2-C3-O4-C5 -83°; C3-O4-C5-C6 -67°; O4-C5-C6-C7 -50°; C6-C7-C8-O9 -16°; hydrogen bond O9-H···O4 1.87 Å | 0.000
2: C1-C2-C3-O4 118°; C2-C3-O4-C5 -176°; C3-O4-C5-C6 63°; O4-C5-C6-C7 44°; C6-C7-C8-O9 24°; hydrogen bond O9-H···O4 1.86 Å | 0.013
3: C1-C2-C3-O4 120°; C2-C3-O4-C5 -178°; C3-O4-C5-C6 179°; O4-C5-C6-C7 58°; C6-C7-C8-O9 -89°; hydrogen bond O9-H···O4 2.12 Å | 0.025
4: C1-C2-C3-O4 1°; C2-C3-O4-C5 -171°; C3-O4-C5-C6 72°; O4-C5-C6-C7 -119°; C6-C7-C8-O9 115° | 0.043
5: C1-C2-C3-O4 124°; C2-C3-O4-C5 -170°; C3-O4-C5-C6 -171°; O4-C5-C6-C7 8°; C6-C7-C8-O9 67°; hydrogen bond O9-H···O4 2.12 Å | 0.067

C=C[C@@H](OC/C=C/COC)C(C)(C)C

1: C1-C2-C3-O4 122°; C2-C3-O4-C5 -71°; C3-O4-C5-C6 -69°; O4-C5-C6-C7 120°; C6-C7-C8-O9 121° | 0.000
2: C1-C2-C3-O4 -13°; C2-C3-O4-C5 -82°; C3-O4-C5-C6 -75°; O4-C5-C6-C7 122°; C6-C7-C8-O9 123° | 0.005
3: C1-C2-C3-O4 123°; C2-C3-O4-C5 -73°; C3-O4-C5-C6 177°; O4-C5-C6-C7 -1°; C6-C7-C8-O9 0° | 0.018
4: C1-C2-C3-O4 121°; C2-C3-O4-C5 -75°; C3-O4-C5-C6 176°; O4-C5-C6-C7 121°; C6-C7-C8-O9 120° | 0.027
5: C1-C2-C3-O4 -15°; C2-C3-O4-C5 -81°; C3-O4-C5-C6 176°; O4-C5-C6-C7 -1°; C6-C7-C8-O9 122° | 0.028

C=C[C@@H](OC/C=C\COC)C(N)=O

1: C1-C2-C3-O4 4°; C2-C3-O4-C5 -160°; C3-O4-C5-C6 72°; O4-C5-C6-C7 -109°; C6-C7-C8-O9 7° | 0.000
2: C1-C2-C3-O4 3°; C2-C3-O4-C5 -159°; C3-O4-C5-C6 -175°; O4-C5-C6-C7 98°; C6-C7-C8-O9 -92° | 0.009
3: C1-C2-C3-O4 134°; C2-C3-O4-C5 -166°; C3-O4-C5-C6 -173°; O4-C5-C6-C7 20°; C6-C7-C8-O9 67°; hydrogen bond N12-H···O9 1.96 Å | 0.029
4: C1-C2-C3-O4 -6°; C2-C3-O4-C5 -82°; C3-O4-C5-C6 -72°; O4-C5-C6-C7 107°; C6-C7-C8-O9 129° | 0.046
5: C1-C2-C3-O4 4°; C2-C3-O4-C5 -157°; C3-O4-C5-C6 -177°; O4-C5-C6-C7 -158°; C6-C7-C8-O9 -38° | 0.085

C=C[C@@H](OC/C=C\COC)OC(F)(F)F

1: C1-C2-C3-O4 127°; C2-C3-O4-C5 -157°; C3-O4-C5-C6 84°; O4-C5-C6-C7 -107°; C6-C7-C8-O9 98° | 0.000
2: C1-C2-C3-O4 128°; C2-C3-O4-C5 -171°; C3-O4-C5-C6 71°; O4-C5-C6-C7 -132°; C6-C7-C8-O9 -19° | 0.042
3: C1-C2-C3-O4 11°; C2-C3-O4-C5 -167°; C3-O4-C5-C6 72°; O4-C5-C6-C7 -134°; C6-C7-C8-O9 -21° | 0.050
4: C1-C2-C3-O4 9°; C2-C3-O4-C5 -170°; C3-O4-C5-C6 64°; O4-C5-C6-C7 54°; C6-C7-C8-O9 147° | 0.055
5: C1-C2-C3-O4 129°; C2-C3-O4-C5 -172°; C3-O4-C5-C6 174°; O4-C5-C6-C7 132°; C6-C7-C8-O9 -144° | 0.077

C=C[C@@H](OC/C=C\COC)[Si](C)(C)C

1: C1-C2-C3-O4 -16°; C2-C3-O4-C5 -76°; C3-O4-C5-C6 -72°; O4-C5-C6-C7 120°; C6-C7-C8-O9 85° | 0.000
2: C1-C2-C3-O4 -15°; C2-C3-O4-C5 -77°; C3-O4-C5-C6 170°; O4-C5-C6-C7 -129°; C6-C7-C8-O9 138° | 0.005
3: C1-C2-C3-O4 -17°; C2-C3-O4-C5 -77°; C3-O4-C5-C6 173°; O4-C5-C6-C7 -123°; C6-C7-C8-O9 140° | 0.005
4: C1-C2-C3-O4 -16°; C2-C3-O4-C5 -79°; C3-O4-C5-C6 170°; O4-C5-C6-C7 102°; C6-C7-C8-O9 117° | 0.023
5: C1-C2-C3-O4 136°; C2-C3-O4-C5 -69°; C3-O4-C5-C6 176°; O4-C5-C6-C7 134°; C6-C7-C8-O9 -142° | 0.038

C=C[C@@H](OC/C=C/COC)c1ccc(OC)cc1

1: C1-C2-C3-O4 -1°; C2-C3-O4-C5 -175°; C3-O4-C5-C6 65°; O4-C5-C6-C7 -123°; C6-C7-C8-O9 -1° | 0.000
2: C1-C2-C3-O4 121°; C2-C3-O4-C5 -65°; C3-O4-C5-C6 -64°; O4-C5-C6-C7 122°; C6-C7-C8-O9 123° | 0.023
3: C1-C2-C3-O4 1°; C2-C3-O4-C5 -150°; C3-O4-C5-C6 -63°; O4-C5-C6-C7 126°; C6-C7-C8-O9 125° | 0.032
4: C1-C2-C3-O4 125°; C2-C3-O4-C5 -144°; C3-O4-C5-C6 -75°; O4-C5-C6-C7 125°; C6-C7-C8-O9 118° | 0.039
5: C1-C2-C3-O4 -135°; C2-C3-O4-C5 -167°; C3-O4-C5-C6 177°; O4-C5-C6-C7 123°; C6-C7-C8-O9 0° | 0.043